**Conformers, calculated (gas phase, atoms numbered as in the SMILES, hydrogens last, ±0.1 kcal/mol)**

O=C(Cc1ccccc1)n1cccc1:

conformer: shape | relative energy (kcal/mol)
1: O1-C2-C3-C4 -100°; C2-C3-C4-C5 49°; O1-C2-N10-C11 -3° | 0.00
2: O1-C2-C3-C4 0°; C2-C3-C4-C5 90°; O1-C2-N10-C11 -180° | 0.97

CC[C@@H]1C[C@@H](C)C[C@@H]2OOC[C@@H]2N1:

1: C1-C2-C3-C4 -177° | 0.00
2: C1-C2-C3-C4 -168° | 0.72
3: C1-C2-C3-C4 -176° | 1.99
4: C1-C2-C3-C4 -68° | 2.19
5: C1-C2-C3-C4 60° | 2.72

CC[C@@H]1C[C@@H](C)C[C@@H]2OOC[C@H]2N1:

1: C1-C2-C3-C4 -52° | 0.00
2: C1-C2-C3-C4 -73° | 0.63
3: C1-C2-C3-C4 58° | 0.67
4: C1-C2-C3-C4 -169° | 1.11
5: C1-C2-C3-C4 -164° | 1.65

CC[C@@H]1C[C@@H](C)C[C@H]2OOC[C@@H]2N1:

1: C1-C2-C3-C4 -178° | 0.00
2: C1-C2-C3-C4 -73° | 0.39
3: C1-C2-C3-C4 58° | 0.82
4: C1-C2-C3-C4 62° | 0.85
5: C1-C2-C3-C4 -166° | 2.05

O=C(OC1CC1)c1cc(C(=O)O[C@@H]2N[C@@H]3CS[C@@H]3CO2)ncn1:

1: O1-C2-O3-C4 2°; C2-O3-C4-C5 162°; O1-C2-C7-C8 0°; C8-C9-C10-O11 5°; C9-C10-O12-C13 -175°; O12 on C13 axial; C16 on C15 axial; S17 on C18 equatorial | 0.00
2: O1-C2-O3-C4 -2°; C2-O3-C4-C5 -165°; O1-C2-C7-C8 -7°; C8-C9-C10-O11 -9°; C9-C10-O12-C13 175° | 2.19
3: O1-C2-O3-C4 -3°; C2-O3-C4-C5 -163°; O1-C2-C7-C8 167°; C8-C9-C10-O11 165°; C9-C10-O12-C13 173° | 2.24
4: O1-C2-O3-C4 2°; C2-O3-C4-C5 92°; O1-C2-C7-C8 2°; C8-C9-C10-O11 -2°; C9-C10-O12-C13 -176° | 2.56
5: O1-C2-O3-C4 -2°; C2-O3-C4-C5 -164°; O1-C2-C7-C8 177°; C8-C9-C10-O11 3°; C9-C10-O12-C13 -177° | 3.30

O=C(OC1CC1)c1cc(C(=O)O[C@@H]2N[C@@H]3CS[C@H]3CO2)ncn1:

1: O1-C2-O3-C4 -2°; C2-O3-C4-C5 -96°; O1-C2-C7-C8 -3°; C8-C9-C10-O11 5°; C9-C10-O12-C13 -175°; O12 on C13 equatorial; C16 on C15 equatorial; S17 on C18 equatorial | 0.00
2: O1-C2-O3-C4 3°; C2-O3-C4-C5 95°; O1-C2-C7-C8 1°; C8-C9-C10-O11 -169°; C9-C10-O12-C13 -175°; O12 on C13 equatorial; C16 on C15 equatorial; S17 on C18 equatorial | 0.86
3: O1-C2-O3-C4 2°; C2-O3-C4-C5 163°; O1-C2-C7-C8 2°; C8-C9-C10-O11 4°; C9-C10-O12-C13 -177°; O12 on C13 equatorial; C16 on C15 equatorial; S17 on C18 equatorial; hydrogen bond N14-H···O11 2.28 Å | 1.93
4: O1-C2-O3-C4 2°; C2-O3-C4-C5 93°; O1-C2-C7-C8 4°; C8-C9-C10-O11 -3°; C9-C10-O12-C13 -178°; O12 on C13 equatorial; C16 on C15 equatorial; S17 on C18 equatorial | 1.95
5: O1-C2-O3-C4 1°; C2-O3-C4-C5 160°; O1-C2-C7-C8 177°; C8-C9-C10-O11 -169°; C9-C10-O12-C13 -175°; O12 on C13 equatorial; C16 on C15 equatorial; S17 on C18 equatorial | 2.22